Calculated bond strengths (isolated molecules, 298.15 K, some bonds left out, ±1.9 kJ/mol):

**COC(=O)C(N)C(C)C**

bond	radicals formed	bond dissociation enthalpy (kJ/mol)
C-H	[CH2]C(C)C(N)C(=O)OC + [H]	427.6
N-H	COC(=O)C([NH])C(C)C + [H]	421.6
C-O	C[O] + CC(C)C(N)[C]=O	416.8
C-H	[CH2]OC(=O)C(N)C(C)C + [H]	416.0
C-H	COC(=O)C(N)[C](C)C + [H]	406.7
C-C	C[CH]C(N)C(=O)OC + [CH3]	373.4
C-C	CO[C]=O + CC(C)[CH]N	363.7
C-N	COC(=O)[CH]C(C)C + [NH2]	336.7
C-H	COC(=O)[C](N)C(C)C + [H]	334.6
C-C	COC(=O)[CH]N + C[CH]C	289.3

**COC(=O)C(N)C=O**

bond	radicals formed	bond dissociation enthalpy (kJ/mol)
N-H	COC(=O)C([NH])C=O + [H]	435.8
C-O	C[O] + NC([C]=O)C=O	421.4
C-H	[CH2]OC(=O)C(N)C=O + [H]	418.9
C-H	COC(=O)C(N)[C]=O + [H]	378.6
C-N	COC(=O)[CH]C=O + [NH2]	325.4
C-H	COC(=O)[C](N)C=O + [H]	286.9
C-C	CO[C]=O + N[CH]C=O	281.5
C-C	COC(=O)[CH]N + [CH]=O	264.8

**COC(=O)C(N)N**

bond	radicals formed	bond dissociation enthalpy (kJ/mol)
N-H	COC(=O)C([NH])N + [H]	428.2
C-H	[CH2]OC(=O)C(N)N + [H]	417.0
C-O	C[O] + NC(N)[C]=O	416.3
C-C	CO[C]=O + N[CH]N	357.0
C-H	COC(=O)[C](N)N + [H]	315.0
C-N	COC(=O)[CH]N + [NH2]	290.4

**COC(=O)C(N)N(C)C**

bond	radicals formed	bond dissociation enthalpy (kJ/mol)
N-H	COC(=O)C([NH])N(C)C + [H]	430.3
C-O	C[O] + CN(C)C(N)[C]=O	416.8
C-H	[CH2]OC(=O)C(N)N(C)C + [H]	416.7
C-H	[CH2]N(C)C(N)C(=O)OC + [H]	388.9
C-C	CO[C]=O + CN(C)[CH]N	355.0
C-N	C[N]C(N)C(=O)OC + [CH3]	334.5
C-H	COC(=O)[C](N)N(C)C + [H]	333.2
C-N	COC(=O)[CH]N(C)C + [NH2]	295.0
C-N	COC(=O)[CH]N + C[N]C	258.8

**COC(=O)C(N)OC**

bond	radicals formed	bond dissociation enthalpy (kJ/mol)
N-H	COC(=O)C([NH])OC + [H]	433.1
C-H	[CH2]OC(=O)C(N)OC + [H]	417.3
C-O	C[O] + COC(N)[C]=O	415.4
C-H	[CH2]OC(N)C(=O)OC + [H]	403.8
C-O	[CH3] + COC(N)C([O])=O	370.3
C-C	CO[C]=O + CO[CH]N	360.3
C-O	COC(=O)C(N)[O] + [CH3]	355.0
C-H	CO[C](N)C(=O)OC + [H]	343.6
C-N	CO[CH]C(=O)OC + [NH2]	330.9
C-O	COC(=O)[CH]N + C[O]	289.1

**COC(=O)C(N)S**

bond	radicals formed	bond dissociation enthalpy (kJ/mol)
N-H	COC(=O)C([NH])S + [H]	424.6
C-O	C[O] + NC(S)[C]=O	423.8
C-H	[CH2]OC(=O)C(N)S + [H]	421.7
S-H	COC(=O)C(N)[S] + [H]	369.7
C-C	CO[C]=O + N[CH]S	347.8
C-H	COC(=O)[C](N)S + [H]	332.7
C-N	COC(=O)[CH]S + [NH2]	303.3
C-S	COC(=O)[CH]N + [SH]	234.2